**Conformers, computed (gas phase, atoms numbered as in the SMILES, hydrogens last, machine-learned potential, ±0.1 kcal/mol)**

**CCc1cc(-c2cccs2)no1**

conformer: shape, relative energy (kcal/mol)
1: C1-C2-C3-C4 -113°; C4-C5-C6-C7 5°, 0.00
2: C1-C2-C3-C4 -113°; C4-C5-C6-C7 -173°, 0.42

**CCc1cc(-c2cccs2)on1**

1: C1-C2-C3-C4 -65°; C4-C5-C6-C7 174°, 0.00
2: C1-C2-C3-C4 -64°; C4-C5-C6-C7 -8°, 0.41

**CCc1cc(CC)on1**

1: C1-C2-C3-C4 -61°; C4-C5-C6-C7 -2°, 0.00
2: C1-C2-C3-C4 -61°; C4-C5-C6-C7 111°, 0.13
3: C1-C2-C3-C4 64°; C4-C5-C6-C7 120°, 0.14
4: C1-C2-C3-C4 -58°; C4-C5-C6-C7 -113°, 0.15

**CCc1cc(CN)no1**

1: C1-C2-C3-C4 -113°; C4-C5-C6-N7 -50°; C5-C6-N7-H18 176°, 0.00
2: C1-C2-C3-C4 -112°; C4-C5-C6-N7 48°; C5-C6-N7-H18 67°, 0.01
3: C1-C2-C3-C4 -116°; C4-C5-C6-N7 -69°; C5-C6-N7-H18 -57°, 0.27
4: C1-C2-C3-C4 -115°; C4-C5-C6-N7 121°; C5-C6-N7-H18 -59°, 1.01